# Computed geometry and vibrations (isolated molecules, Å, at the energy minimum)

## NS(=O)(=O)C1CCOCC1, C5H11NO3S

Harmonic vibrations (cm^-1): 72, 110, 163, 234, 242, 245, 278, 373, 376, 440, 444, 476, 512, 535, 592, 654, 783, 836, 852, 898, 933, 942, 1006, 1035, 1058, 1088, 1132, 1135, 1178, 1178, 1200, 1271, 1274, 1301, 1318, 1341, 1375, 1387, 1389, 1403, 1424, 1484, 1497, 1504, 1514, 1594, 2982, 2985, 3036, 3055, 3057, 3114, 3115, 3117, 3118, 3540, 3652
Zero-point energy: 4.764 eV
Entropy at 298.15 K (vibrations below 60 cm^-1 counted as 60): 402.9 J/(mol K)
Rotational constants (GHz): 2.402, 0.777, 0.692

21
NS(=O)(=O)C1CCOCC1 C5H11NO3S
N 0.8367 2.4360 0.5256
S 0.6198 1.2160 1.6109
O -0.4516 1.5955 2.4777
O 1.9068 0.8624 2.1232
C 0.0488 -0.1368 0.6104
C -1.2825 0.1688 -0.0635
C -1.6906 -1.0268 -0.9115
O -0.6997 -1.3519 -1.8671
C 0.5160 -1.7138 -1.2411
C 1.0865 -0.5688 -0.4172
H 1.8050 2.7195 0.4888
H 0.2140 3.2068 0.7184
H -0.0863 -0.9284 1.3548
H -1.1691 1.0402 -0.7103
H -2.0481 0.3848 0.6808
H -1.8790 -1.8956 -0.2670
H -2.5979 -0.8121 -1.4709
H 0.3529 -2.5900 -0.6001
H 1.1999 -1.9949 -2.0382
H 1.3112 0.2686 -1.0797
H 2.0072 -0.8793 0.0757

## NS(=O)(=O)[C@@H]1CCSC[C@@H]1CC(=O)c1ccc2cnccc2c1, C16H18N2O3S2

Harmonic vibrations (cm^-1): 14, 23, 37, 55, 59, 90, 105, 116, 170, 178, 182, 211, 219, 235, 240, 253, 298, 304, 341, 352, 378, 386, 415, 433, 454, 478, 497, 504, 518, 536, 569, 577, 592, 612, 640, 658, 673, 682, 732, 768, 788, 790, 800, 810, 839, 845, 865, 878, 902, 917, 941, 950, 962, 978, 987, 992, 995, 1023, 1042, 1051, 1055, 1084, 1089, 1110, 1155, 1166, 1184, 1190, 1193, 1198, 1226, 1233, 1245, 1278, 1291, 1294, 1298, 1310, 1326, 1339, 1362, 1373, 1384, 1388, 1402, 1420, 1423, 1437, 1468, 1471, 1478, 1497, 1503, 1534, 1592, 1616, 1624, 1674, 1741, 3034, 3039, 3041, 3046, 3054, 3071, 3095, 3105, 3114, 3123, 3148, 3183, 3184, 3195, 3201, 3210, 3540, 3653
Zero-point energy: 8.842 eV
Entropy at 298.15 K (vibrations below 60 cm^-1 counted as 60): 621.8 J/(mol K)
Rotational constants (GHz): 0.441, 0.101, 0.093

41
NS(=O)(=O)[C@@H]1CCSC[C@@H]1CC(=O)c1ccc2cnccc2c1 C16H18N2O3S2
N -3.2117 -2.7688 -1.0211
S -3.5932 -1.1954 -1.3060
O -2.6311 -0.6731 -2.2292
O -4.9918 -1.1356 -1.5944
C -3.3618 -0.4288 0.2906
C -3.7512 1.0466 0.1876
C -3.8905 1.6572 1.5766
S -2.3623 1.5875 2.5376
C -2.0551 -0.1865 2.3850
C -1.9884 -0.6731 0.9318
C -0.8209 -0.0382 0.1860
C 0.5110 -0.6245 0.5930
O 0.5954 -1.5284 1.4016
C 1.7440 -0.0577 -0.0429
C 1.6756 0.9272 -1.0615
C 2.8227 1.4202 -1.6264
C 4.0855 0.9549 -1.1942
C 5.3026 1.4353 -1.7435
N 6.4923 1.0290 -1.3711
C 6.5515 0.0841 -0.3914
C 5.4504 -0.4555 0.2166
C 4.1612 -0.0246 -0.1782
C 2.9667 -0.5221 0.3869
H -4.0143 -3.3670 -1.1521
H -2.4118 -3.0622 -1.5624
H -4.1103 -0.9438 0.9015
H -4.7047 1.1306 -0.3360
H -3.0036 1.5900 -0.3906
H -4.1504 2.7118 1.5054
H -4.6849 1.1532 2.1308
H -1.1068 -0.3780 2.8834
H -2.8332 -0.7292 2.9247
H -1.8230 -1.7511 0.9725
H -0.9287 -0.1608 -0.8927
H -0.7890 1.0390 0.3705
H 0.7161 1.2883 -1.4014
H 2.7735 2.1669 -2.4078
H 5.2645 2.1879 -2.5242
H 7.5471 -0.2281 -0.1089
H 5.5592 -1.2032 0.9899
H 2.9995 -1.2739 1.1639

## NS(=O)(=O)[C@@H]1CCSCN1, C4H10N2O2S2

Harmonic vibrations (cm^-1): 75, 92, 145, 218, 240, 254, 294, 321, 373, 412, 434, 459, 504, 528, 576, 661, 679, 719, 796, 842, 853, 887, 920, 989, 1016, 1064, 1088, 1102, 1141, 1168, 1200, 1213, 1266, 1300, 1304, 1332, 1351, 1382, 1417, 1472, 1478, 1484, 1503, 1596, 3041, 3042, 3052, 3055, 3107, 3117, 3130, 3491, 3530, 3648
Zero-point energy: 4.362 eV
Entropy at 298.15 K (vibrations below 60 cm^-1 counted as 60): 412.0 J/(mol K)
Rotational constants (GHz): 2.267, 0.615, 0.552

20
NS(=O)(=O)[C@@H]1CCSCN1 C4H10N2O2S2
N -1.1216 2.2088 1.6738
S -1.2292 0.5867 1.5525
O -0.4817 0.0354 2.6360
O -2.6068 0.2780 1.3514
C -0.3416 0.1408 0.0612
C -0.5001 -1.3513 -0.2156
C 0.2174 -1.7304 -1.5061
S 1.9890 -1.3669 -1.4409
C 1.8213 0.3797 -0.9628
N 1.0263 0.6042 0.2272
H -0.1634 2.5313 1.6644
H -1.7128 2.6880 1.0106
H -0.8057 0.7182 -0.7439
H -1.5614 -1.5892 -0.2983
H -0.0862 -1.9162 0.6210
H -0.2227 -1.2091 -2.3587
H 0.1361 -2.7993 -1.6911
H 1.3745 0.9343 -1.7886
H 2.8308 0.7503 -0.8033
H 1.4378 0.1067 1.0113